# Binding of pairs of molecules, computed (gas phase, best geometry found, against the relaxed molecules far apart, ±0.4 kJ/mol)

pair                               binding energy (kJ/mol)  closest contact
C#CCCCF with CC(N)=O               24.9                     F···H 2.10 Å
C[S@@](=O)[C@@H]1CO1 with CC(=O)O  58.5                     O···H 1.68 Å
c1ccsc1 with CCCC                  13.2                     H···H 2.81 Å
CC(=O)[O-] with CP                 40.5                     O···H 2.23 Å